## Geometry and vibrations (calculated, gas phase, Å, at the energy minimum)

### O=C(O)[C@H]1CCC(=O)[C@H](O)C1, C7H10O4

Frequencies (harmonic, cm-1): 42, 78, 98, 168, 260, 305, 333, 354, 365, 426, 446, 487, 543, 594, 610, 644, 705, 744, 768, 839, 885, 910, 956, 976, 1055, 1099, 1114, 1142, 1148, 1157, 1194, 1230, 1263, 1294, 1309, 1316, 1345, 1351, 1386, 1389, 1422, 1448, 1482, 1491, 1505, 1772, 1806, 2977, 3048, 3054, 3058, 3063, 3114, 3128, 3130, 3705, 3771
Zero-point energy: 4.668 eV
Entropy at 298.15 K (vibrations below 60 cm^-1 counted as 60): 411.7 J/(mol K)
Rotational constants (GHz): 1.817, 0.876, 0.706

21
O=C(O)[C@H]1CCC(=O)[C@H](O)C1
C -0.49 1.06 0.36
C 0.27 -0.72 -1.26
H 1.48 1.37 1.12
C 1.38 -1.06 -0.29
C 0.64 0.70 1.32
O -2.79 0.68 -0.09
H 0.75 1.36 -1.37
H 0.33 0.86 2.35
H -0.70 2.13 0.43
H 2.01 -0.95 1.73
H -0.60 -1.35 -0.99
H 0.32 -1.42 1.50
O -1.94 -0.34 1.71
C -0.11 0.75 -1.09
O 2.43 -1.52 -0.71
C 1.11 -0.75 1.15
O 0.66 -0.99 -2.58
H -3.57 0.21 0.24
C -1.78 0.37 0.76
H -0.92 0.99 -1.77
H 1.54 -1.37 -2.52

### COC(=O)[C@]1(F)CCSCC[C@H](C)O1, C9H15FO3S

Frequencies (harmonic, cm-1): 34, 67, 96, 111, 142, 161, 161, 196, 212, 230, 244, 270, 299, 316, 340, 358, 374, 444, 465, 491, 524, 587, 655, 698, 710, 754, 785, 804, 871, 894, 910, 959, 964, 1013, 1026, 1038, 1064, 1086, 1121, 1131, 1166, 1186, 1200, 1216, 1226, 1237, 1269, 1298, 1308, 1323, 1339, 1384, 1394, 1402, 1412, 1420, 1459, 1467, 1480, 1484, 1488, 1494, 1498, 1506, 1510, 1797, 3030, 3045, 3064, 3066, 3068, 3072, 3080, 3094, 3120, 3121, 3123, 3125, 3144, 3149, 3185
Zero-point energy: 6.513 eV
Entropy at 298.15 K (vibrations below 60 cm^-1 counted as 60): 501.0 J/(mol K)
Rotational constants (GHz): 0.880, 0.467, 0.385

29
COC(=O)[C@]1(F)CCSCC[C@H](C)O1
H 0.06 3.79 -2.59
H -0.46 -3.27 1.04
C -0.99 -1.26 0.59
C -2.47 -1.45 0.32
H 0.09 0.69 2.38
F -1.48 1.57 0.69
H -2.62 -1.68 -0.73
H -0.83 -0.97 1.63
H -2.86 -2.27 0.92
H -0.45 -2.90 -0.68
H 0.75 2.36 -3.38
C 0.65 1.05 1.52
C -0.15 2.78 -2.94
H 1.64 -1.68 -0.50
S 1.94 -1.47 1.85
H 2.69 0.72 2.05
O -0.48 -0.23 -0.27
H 1.84 -3.24 0.29
C -0.26 1.00 0.30
H 2.37 0.37 0.37
C -0.18 -2.51 0.31
C 1.32 -2.28 0.35
O -0.59 1.96 -1.84
O 1.35 2.44 -0.81
C 1.96 0.28 1.38
H -3.02 -0.54 0.56
C 0.28 1.89 -0.84
H 0.87 2.10 1.69
H -0.97 2.78 -3.64

### COC(=O)[C@]1(F)CCSCC[C@@H](C)O1, C9H15FO3S

Frequencies (harmonic, cm-1): 30, 77, 88, 96, 143, 158, 187, 200, 207, 229, 240, 280, 295, 316, 341, 352, 408, 427, 442, 505, 522, 574, 620, 659, 718, 786, 792, 818, 868, 899, 912, 955, 970, 1010, 1047, 1062, 1089, 1099, 1119, 1137, 1160, 1185, 1205, 1208, 1213, 1230, 1275, 1287, 1311, 1329, 1344, 1364, 1384, 1402, 1409, 1419, 1460, 1474, 1480, 1484, 1492, 1497, 1505, 1506, 1510, 1792, 3024, 3047, 3059, 3066, 3067, 3068, 3080, 3086, 3118, 3120, 3124, 3130, 3150, 3150, 3186
Zero-point energy: 6.514 eV
Entropy at 298.15 K (vibrations below 60 cm^-1 counted as 60): 500.4 J/(mol K)
Rotational constants (GHz): 0.938, 0.469, 0.401

29
COC(=O)[C@]1(F)CCSCC[C@@H](C)O1
O -2.31 0.67 1.05
H 2.62 -0.95 -1.47
S 0.86 2.32 -2.06
C 0.63 -0.77 -0.74
H -0.50 2.58 1.38
H 0.30 -2.66 -1.70
H -0.32 -2.57 -0.04
H 2.47 1.34 -0.58
C -2.64 -1.76 1.98
H 1.41 -2.72 -0.33
C 0.13 2.02 0.69
F 0.58 0.64 2.50
H 1.42 -0.57 -2.71
H 2.94 1.34 -2.26
C -0.38 2.26 -0.73
H -0.31 -0.31 -1.05
H -2.48 -2.76 2.36
H -3.19 -1.16 2.71
H -1.17 1.55 -0.98
C -1.32 0.04 1.32
C 2.12 1.12 -1.58
C 0.49 -2.27 -0.70
O 0.98 -0.30 0.58
H 1.15 2.39 0.80
H -0.83 3.25 -0.77
H -3.18 -1.77 1.04
O -1.33 -1.20 1.79
C 0.12 0.59 1.20
C 1.74 -0.34 -1.69